Reaction thermochemistry, computed (isolated molecules, 298.15 K, from a machine-learned potential, ±3 kJ/mol)

reaction	reaction enthalpy (kJ/mol)
NCOC(=O)NC[N+](=O)[O-] + 3 [H][H] -> NCNC(=O)OCN + 2 O	-443.0
NCOC(=O)NC[N+](=O)[O-] + ClCl -> NC(Cl)OC(=O)NC[N+](=O)[O-] + Cl	-123.8
NCOC(=O)NC[N+](=O)[O-] + O -> NCO + O=C(O)NC[N+](=O)[O-]	17.7
NCOC(=O)NC[N+](=O)[O-] + ClCl -> NCOC(=O)NC(Cl)[N+](=O)[O-] + Cl	-97.6
NCOC(=O)NC[N+](=O)[O-] + O -> NCOC(=O)O + NC[N+](=O)[O-]	27.2
O=C(NCBr)OCBr + O -> O=C(O)NCBr + OCBr	2.6
O=C(NCBr)OCBr + N -> NCOC(=O)NCBr + Br	-11.2
O=C(NCBr)OCBr + ClCl -> O=C(NC(Cl)Br)OCBr + Cl	-92.5
O=C(NCBr)OCBr + ClCl -> O=C(NCBr)OC(Cl)Br + Cl	-102.1
O=C(NCBr)OCBr + N -> NCNC(=O)OCBr + Br	3.7
O=C(NCBr)OCBr + Cl -> O=C(NCCl)OCBr + Br	8.4
O=C(NCBr)OCBr + Cl -> O=C(NCBr)OCCl + Br	11.4
O=C(NCBr)OCBr + O -> NCBr + O=C(O)OCBr	21.8
O=C(NCBr)OCC1CC1 + C -> CC1CC1 + COC(=O)NCBr	21.0
O=C(NCBr)OCC1CC1 + N -> NCNC(=O)OCC1CC1 + Br	4.2
O=C(NCBr)OCC1CC1 + [H][H] -> CCCCOC(=O)NCBr	-151.7
O=C(NCBr)OCC1CC1 + O -> NCBr + O=C(O)OCC1CC1	15.9
O=C(NCBr)OCC1CC1 + Cl -> O=C(NCCl)OCC1CC1 + Br	4.8
O=C(NCBr)OCC1CC1 + ClCl -> O=C(NCBr)OCC1(Cl)CC1 + Cl	-120.0
O=C(NCBr)OCC1CC1 + [H][H] -> CC(C)COC(=O)NCBr	-161.6
O=C(NCBr)OCC1CC1 + O -> O=C(O)NCBr + OCC1CC1	14.6
O=C(NCBr)OCCO + ClCl -> O=C(NCBr)OC(Cl)CO + Cl	-119.5
O=C(NCBr)OCCO -> C=COC(=O)NCBr + O	38.8
O=C(NCBr)OCCO + N -> NCNC(=O)OCCO + Br	10.4
O=C(NCBr)OCCO + Cl -> O=C(NCCl)OCCO + Br	10.2
O=C(NCBr)OCCO + C -> CCOC(=O)NCBr + CO	24.3
O=C(NCBr)OCCO + O -> NCBr + O=C(O)OCCO	20.4
O=C(NCBr)OCCO + ClCl -> O=C(NC(Cl)Br)OCCO + Cl	-99.7
O=C(NCBr)OCCO + C -> CCO + COC(=O)NCBr	24.7
O=C(NCBr)OCCl + O -> O=C(O)NCBr + OCCl	-3.1
O=C(NCBr)OCCl + N -> NCNC(=O)OCCl + Br	-1.5
O=C(NCBr)OCCl + O -> NCBr + O=C(O)OCCl	16.0
O=C(NCBr)OCCl + ClCl -> O=C(NC(Cl)Br)OCCl + Cl	-107.0
O=C(NCBr)OCCl + ClCl -> O=C(NCBr)OC(Cl)Cl + Cl	-110.0
O=C(NCBr)OCCl + O -> O=C(NCBr)OCO + Cl	-18.1
O=C(NCBr)OCCl + Cl -> O=C(NCCl)OCCl + Br	2.9
O=C(NCBr)OCF + N -> NCNC(=O)OCF + Br	4.9
O=C(NCBr)OCF + O -> NCBr + O=C(O)OCF	21.0
O=C(NCBr)OCF + Cl -> O=C(NCCl)OCF + Br	8.3
O=C(NCBr)OCF + ClCl -> O=C(NCBr)OC(F)Cl + Cl	-112.2
O=C(NCBr)OCF + ClCl -> O=C(NC(Cl)Br)OCF + Cl	-101.5
O=C(NCBr)OCF + O -> O=C(O)NCBr + OCF	-0.2
O=C(NCBr)OCO + ClCl -> O=C(NC(Cl)Br)OCO + Cl	-102.1
O=C(NCBr)OCO + N -> NCNC(=O)OCO + Br	5.8
O=C(NCBr)OCO + Cl -> O=C(NCCl)OCO + Br	8.5
O=C(NCBr)OCO + O -> O=C(O)NCBr + OCO	15.6
O=C(NCBr)OCO -> O=COC(=O)NCBr + [H][H]	61.1
O=C(NCBr)OCO + O -> NCBr + O=C(O)OCO	20.4
O=C(NCBr)OCO + ClCl -> O=C(NCBr)OC(O)Cl + Cl	-123.4
O=C(NCBr)OCS + O -> O=C(O)NCBr + OCS	13.3
O=C(NCBr)OCS + Cl -> O=C(NCCl)OCS + Br	8.6
O=C(NCBr)OCS + ClCl -> O=C(NC(Cl)Br)OCS + Cl	-102.2
O=C(NCBr)OCS + N -> NCNC(=O)OCS + Br	6.3
O=C(NCBr)OCS + O -> NCBr + O=C(O)OCS	20.7
O=C(NCBr)OCS + ClCl -> O=C(NCBr)OC(S)Cl + Cl	-104.4
O=C(NCBr)OC[N+](=O)[O-] + O -> O=C(O)NCBr + O=[N+]([O-])CO	-1.1
O=C(NCBr)OC[N+](=O)[O-] + N -> NCNC(=O)OC[N+](=O)[O-] + Br	3.1
O=C(NCBr)OC[N+](=O)[O-] + 3 [H][H] -> NCOC(=O)NCBr + 2 O	-464.3
O=C(NCBr)OC[N+](=O)[O-] + O -> NCBr + O=C(O)OC[N+](=O)[O-]	22.8
O=C(NCBr)OC[N+](=O)[O-] + Cl -> O=C(NCCl)OC[N+](=O)[O-] + Br	8.2
O=C(NCBr)OC[N+](=O)[O-] + ClCl -> O=C(NCBr)OC(Cl)[N+](=O)[O-] + Cl	-89.7
O=C(NCBr)OC[N+](=O)[O-] + ClCl -> O=C(NC(Cl)Br)OC[N+](=O)[O-] + Cl	-100.4
O=C(NCBr)OCc1ccccc1 + O -> NCBr + O=C(O)OCc1ccccc1	15.9
O=C(NCBr)OCc1ccccc1 + N -> NCNC(=O)OCc1ccccc1 + Br	3.2
O=C(NCBr)OCc1ccccc1 + ClCl -> O=C(NCBr)OCc1ccc(Cl)cc1 + Cl	-122.9
O=C(NCBr)OCc1ccccc1 + O[N+](=O)[O-] -> O=C(NCBr)OCc1ccc([N+](=O)[O-])cc1 + O	-126.9
O=C(NCBr)OCc1ccccc1 + C -> COC(=O)NCBr + Cc1ccccc1	13.6
O=C(NCBr)OCc1ccccc1 + ClCl -> O=C(NC(Cl)Br)OCc1ccccc1 + Cl	-107.7
O=C(NCBr)OCc1ccccc1 + Cl -> O=C(NCCl)OCc1ccccc1 + Br	4.7
O=C(NCBr)OCc1ccccc1 + O -> O=C(O)NCBr + OCc1ccccc1	14.1
O=C(NCC(F)(F)F)OCBr + C -> CC(F)(F)F + CNC(=O)OCBr	2.1
O=C(NCC(F)(F)F)OCBr + O -> NCC(F)(F)F + O=C(O)OCBr	19.7
O=C(NCC(F)(F)F)OCBr + ClCl -> O=C(NC(Cl)C(F)(F)F)OCBr + Cl	-115.3
O=C(NCC(F)(F)F)OCBr + C -> CCNC(=O)OCBr + FC(F)F	25.1
O=C(NCC(F)(F)F)OCBr + Cl -> O=C(NCC(F)(F)F)OCCl + Br	-1.8
O=C(NCC(F)(F)F)OCBr + O -> O=C(O)NCC(F)(F)F + OCBr	-6.1
O=C(NCC(F)(F)F)OCBr + ClCl -> O=C(NCC(F)(F)F)OC(Cl)Br + Cl	-111.7
O=C(NCC(F)(F)F)OCBr + N -> NCOC(=O)NCC(F)(F)F + Br	-18.7
O=C(NCC(F)(F)F)OCO + C -> CCNC(=O)OCO + FC(F)F	27.8
O=C(NCC(F)(F)F)OCO + C -> CC(F)(F)F + CNC(=O)OCO	2.0
O=C(NCC(F)(F)F)OCO + O -> NCC(F)(F)F + O=C(O)OCO	26.8
O=C(NCC(F)(F)F)OCO -> O=COC(=O)NCC(F)(F)F + [H][H]	60.2
O=C(NCC(F)(F)F)OCO + ClCl -> O=C(NCC(F)(F)F)OC(O)Cl + Cl	-124.9
O=C(NCC(F)(F)F)OCO + ClCl -> O=C(NC(Cl)C(F)(F)F)OCO + Cl	-107.6
O=C(NCC(F)(F)F)OCO + O -> O=C(O)NCC(F)(F)F + OCO	15.5